# Calculated geometry and vibrations of C#CCCC=C=CCN, C8H11N (isolated molecules, Å, at the energy minimum)

Vibrational wavenumbers, cm⁻¹: 33, 80, 88, 116, 181, 194, 228, 286, 334, 349, 391, 530, 534, 646, 655, 663, 721, 816, 855, 872, 888, 923, 950, 990, 1045, 1075, 1123, 1162, 1188, 1206, 1249, 1295, 1348, 1365, 1377, 1396, 1462, 1483, 1490, 1494, 1671, 2026, 2174, 3036, 3041, 3046, 3073, 3086, 3106, 3132, 3139, 3457, 3491, 3566
Zero-point energy: 106.0 kcal/mol
Entropy at 298.15 K (vibrations below 60 cm^-1 counted as 60): 420.4 J/(mol K)
Rotational constants (GHz): 2.218, 1.099, 0.776

20
C#CCCC=C=CCN
C 0.0311 2.6425 -0.6974
H 0.3456 1.4830 0.9383
C 0.2289 -1.3504 1.8387
H 0.6816 0.2884 3.3394
C -0.0816 -2.4049 0.8755
H -1.6932 -1.3396 -0.0918
H 1.0043 -1.4189 -1.5992
H -0.8552 3.1642 -0.3304
N 0.8265 2.2241 0.4418
H 1.6876 1.8036 0.1144
H 0.6000 3.3794 -1.2670
H -0.7103 -3.1514 1.3622
C 0.4668 -0.4772 2.6353
H -0.9974 1.8417 -2.5086
H -1.0945 -2.7386 -0.9790
C -0.4212 1.5452 -1.6379
C -0.1640 0.2777 -1.4425
C -0.7915 -1.8780 -0.3793
H 0.8430 -2.9086 0.5874
C 0.0937 -0.9824 -1.1998